## Computed conformers (isolated molecules, atoms numbered as in the SMILES, hydrogens last, ±0.4 kJ/mol)

### C#C[C@H]1Cc2ncncc2N[C@H]2[C@H](C(F)F)CCC[C@@]12[N+](=O)[O-]

| conformer | shape | ΔE (kJ/mol) |
| --- | --- | --- |
| 1 | C12-C13-C14-F15 56°; C19-C20-N21-O22 -142° | 0.0 |
| 2 | C12-C13-C14-F15 -61°; C19-C20-N21-O22 37° | 3.9 |
| 3 | C12-C13-C14-F15 62°; C19-C20-N21-O22 -173° | 10.5 |
| 4 | C12-C13-C14-F15 175°; C19-C20-N21-O22 12° | 10.7 |

### C#C[C@H]1Cc2ncncc2N[C@H]2[C@@H](C(F)F)CCC[C@]12[N+](=O)[O-]

| conformer | shape | ΔE (kJ/mol) |
| --- | --- | --- |
| 1 | C12-C13-C14-F15 -155°; C19-C20-N21-O22 -39°; N11 on C12 equatorial; C14 on C13 axial; N21 on C20 axial; C3 on C20 equatorial; hydrogen bond N11-H···O23 2.17 Å | 0.0 |
| 2 | C12-C13-C14-F15 89°; C19-C20-N21-O22 162°; N11 on C12 equatorial; C14 on C13 axial; N21 on C20 axial; C3 on C20 equatorial | 9.9 |
| 3 | C12-C13-C14-F15 75°; C19-C20-N21-O22 149°; N11 on C12 equatorial; C14 on C13 axial; N21 on C20 axial; C3 on C20 equatorial; hydrogen bond N11-H···O22 2.30 Å | 11.9 |
| 4 | C12-C13-C14-F15 178°; C19-C20-N21-O22 -130° | 17.1 |
| 5 | C12-C13-C14-F15 -179°; C19-C20-N21-O22 -29°; hydrogen bond N11-H···O23 1.95 Å | 21.0 |

### C#C[C@H]1Cc2ncsc2[C@H]2[C@@H]1CC[C@]2(O)C#C

| conformer | shape | ΔE (kJ/mol) |
| --- | --- | --- |
| 1 | C13-C14-O15-H29 174° | 0.0 |
| 2 | C13-C14-O15-H29 -77° | 5.7 |
| 3 | C13-C14-O15-H29 169° | 9.9 |
| 4 | C13-C14-O15-H29 -83° | 14.4 |

### C#C[C@H]1Cc2ncsc2[C@@H]2[C@H]1CC[C@]2(O)C#C

| conformer | shape | ΔE (kJ/mol) |
| --- | --- | --- |
| 1 | C13-C14-O15-H29 -77° | 0.0 |
| 2 | C13-C14-O15-H29 -87° | 3.8 |
| 3 | C13-C14-O15-H29 -90° | 10.9 |
| 4 | C13-C14-O15-H29 49° | 13.5 |

### C#C[C@H]1Cc2nnc(N(C)[C@@H]3SCC[C@@H]3C#N)nc2C1

| conformer | shape | ΔE (kJ/mol) |
| --- | --- | --- |
| 1 | N7-C8-N9-C10 168°; C8-N9-C11-S12 -149° | 0.0 |
| 2 | N7-C8-N9-C10 170°; C8-N9-C11-S12 -147° | 0.4 |
| 3 | N7-C8-N9-C10 -8°; C8-N9-C11-S12 -147° | 1.1 |
| 4 | N7-C8-N9-C10 167°; C8-N9-C11-S12 -152° | 2.0 |
| 5 | N7-C8-N9-C10 -7°; C8-N9-C11-S12 -147° | 3.0 |

### C#C[C@H]1N(CN)CCC[C@]1(C(=O)O)[Si@](C)(CC=C)CC(F)(F)F

| conformer | shape | ΔE (kJ/mol) |
| --- | --- | --- |
| 1 | C3-N4-C5-N6 -55°; N4-C5-N6-H28 -136°; C9-C10-C11-O12 -83°; C10-C11-O13-H36 -5°; C9-C10-Si14-C15 34°; C2 on C3 equatorial; C5 on N4 equatorial; C11 on C10 axial; Si14 on C10 equatorial; hydrogen bond O13-H···N4 1.75 Å | 0.0 |
| 2 | C3-N4-C5-N6 170°; N4-C5-N6-H28 -80°; C9-C10-C11-O12 -81°; C10-C11-O13-H36 -6°; C9-C10-Si14-C15 155°; C2 on C3 equatorial; C5 on N4 equatorial; C11 on C10 axial; Si14 on C10 equatorial; hydrogen bond O13-H···N4 1.76 Å | 11.4 |
| 3 | C3-N4-C5-N6 -166°; N4-C5-N6-H28 -167°; C9-C10-C11-O12 -15°; C10-C11-O13-H36 180°; C9-C10-Si14-C15 87°; C2 on C3 axial; C5 on N4 equatorial; C11 on C10 equatorial; Si14 on C10 axial | 12.6 |
| 4 | C3-N4-C5-N6 -54°; N4-C5-N6-H28 106°; C9-C10-C11-O12 -78°; C10-C11-O13-H36 -7°; C9-C10-Si14-C15 41°; C2 on C3 equatorial; C5 on N4 equatorial; C11 on C10 axial; Si14 on C10 equatorial; hydrogen bond O13-H···N4 1.78 Å | 13.6 |
| 5 | C3-N4-C5-N6 168°; N4-C5-N6-H28 69°; C9-C10-C11-O12 -30°; C10-C11-O13-H36 177°; C9-C10-Si14-C15 157°; C2 on C3 equatorial; C5 on N4 equatorial; C11 on C10 axial; Si14 on C10 equatorial | 24.6 |